Conformers of C#CCN(C#N)[C@H]1C[C@@]1(N)/C(=N/c1cnncn1)OC, calculated (isolated molecules, atoms numbered as in the SMILES, hydrogens last, ±0.4 kJ/mol)

conformer	shape	energy above the lowest (kJ/mol)
1	C2-C3-N4-C5 -93°; C3-N4-C7-C8 -159°; C8-C9-N10-H27 -163°; C8-C9-C11-N12 -152°; C11-N12-C13-C14 -86°	0.0
2	C2-C3-N4-C5 74°; C3-N4-C7-C8 53°; C8-C9-N10-H27 -162°; C8-C9-C11-N12 2°; C11-N12-C13-C14 -113°	7.1
3	C2-C3-N4-C5 47°; C3-N4-C7-C8 71°; C8-C9-N10-H27 -161°; C8-C9-C11-N12 2°; C11-N12-C13-C14 -109°	9.3
4	C2-C3-N4-C5 -53°; C3-N4-C7-C8 -157°; C8-C9-N10-H27 -163°; C8-C9-C11-N12 174°; C11-N12-C13-C14 -72°	13.6
5	C2-C3-N4-C5 77°; C3-N4-C7-C8 -163°; C8-C9-N10-H27 -160°; C8-C9-C11-N12 -18°; C11-N12-C13-C14 -107°	13.8